Calculated enthalpies of isomers (isolated molecules, 298.15 K)

**C9H15NO2S (±1 kJ/mol)**

isomer: ΔH relative to the lowest isomer listed (kJ/mol)
CS[C@@H]1C[C@H](NC(C)=O)CCC1=O: 2
CS[C@@H]1C[C@@H](NC(C)=O)CCC1=O: 0

**C7H6ClNO (±0.8 kJ/mol)**

C=C/C=C(/Cl)C(=O)CC#N: 11
C=C/C=C(\Cl)C(=O)CC#N: 0

**C8H15BN2O5 (±3 kJ/mol)**

CCOc1ncn(CCOB(O)O)c1OC: 124
CC(=O)[C@@H]1CNCN[C@H](C(=O)OB(O)O)C1: 0

**C6H13OPS (±0.8 kJ/mol)**

C/C(=C/P(C)C)[S@@](C)=O: 8
C/C(=C\P(C)C)[S@@](C)=O: 0

**C10H7F3O (±3 kJ/mol)**

FC(F)(F)OC1=C[C@@H]1c1ccccc1: 238
FC(F)(F)C#CCOc1ccccc1: 220
OC#CCc1ccc(C(F)(F)F)cc1: 186
OCC#Cc1ccc(C(F)(F)F)cc1: 151
CC#Cc1ccc(OC(F)(F)F)cc1: 128
CC(=C=O)c1ccc(C(F)(F)F)cc1: 42
O=Cc1cccc(/C=C/C(F)(F)F)c1: 34
Cc1ccc2cc(C(F)(F)F)oc2c1: 0

**C10H16O (±0.9 kJ/mol)**

C=C[C@@H]1CCCC[C@@H]1C(C)=O: 8
C=C[C@@H]1CCCC[C@H]1C(C)=O: 0

**C6H11ClS (±0.8 kJ/mol)**

CS[C@@H]1CC[C@H](Cl)C1: 4
CS[C@@H]1CC[C@@H](Cl)C1: 0

**C16H32N2O4S (±1.4 kJ/mol)**

CO[C@@H]1CCC[C@@H]2CC[C@@](N(C)C)(S(N)(=O)=O)[C@H](CCO)C[C@@H]21: 9
CO[C@@H]1CCC[C@H]2CC[C@@](N(C)C)(S(N)(=O)=O)[C@@H](CCO)C[C@H]21: 7
CO[C@@H]1CCC[C@@H]2CC[C@](N(C)C)(S(N)(=O)=O)[C@H](CCO)C[C@@H]21: 4
CO[C@@H]1CCC[C@@H]2CC[C@](N(C)C)(S(N)(=O)=O)[C@H](CCO)C[C@H]21: 0